Electron affinities of radicals (computed, gas phase, 298.15 K, machine-learned potential, ±2 kJ/mol)

radical: anion, electron affinity (kJ/mol)
[O]CCc1ncccn1: [O-]CCc1ncccn1, 193.2
[O]Cc1ncccn1: [O-]Cc1ncccn1, 197.5
[O]Cc1ccnc(S)n1: [O-]Cc1ccnc(S)n1, 248.0
OCc1ccnc([S])n1: OCc1ccnc([S-])n1, 293.2